Geometry, calculated (gas phase, Å, at the energy minimum)

9
C2H4N2O
N -0.38 -0.85 -0.23
N 2.00 -1.27 0.08
H 2.66 -1.05 -0.65
H -0.04 1.83 -0.29
H -1.69 0.04 1.09
H -1.85 0.53 -0.61
C 0.82 -0.98 -0.11
O -0.37 1.43 0.52
C -1.14 0.31 0.19

Structure: N=C=NCO